Bond dissociation enthalpy by substituent (computed, gas phase, 298.15 K, machine-learned potential, ±0.5 kcal/mol):

| substituent | molecule | product | bond dissociation enthalpy (kcal/mol) |
| --- | --- | --- | --- |
| vinyl | C=CCC#CCSC | C=C[CH]C#CCSC + [H] | 78.6 |
| amino | CSCC#CCN | CSCC#C[CH]N + [H] | 81.2 |
| methylthio | CSCC#CCSC | CS[CH]C#CCSC + [H] | 82.3 |
| acetyl | CSCC#CCC(C)=O | CSCC#C[CH]C(C)=O + [H] | 83.1 |
| carboxy | CSCC#CCC(=O)O | CSCC#C[CH]C(=O)O + [H] | 84.6 |
| methoxycarbonyl | COC(=O)CC#CCSC | COC(=O)[CH]C#CCSC + [H] | 84.6 |
| methoxy | COCC#CCSC | CO[CH]C#CCSC + [H] | 85.1 |
| carbamoyl | CSCC#CCC(N)=O | CSCC#C[CH]C(N)=O + [H] | 86.2 |
| fluoro | CSCC#CCF | CSCC#C[CH]F + [H] | 88.5 |
| aminomethyl | CSCC#CCCN | CSCC#C[CH]CN + [H] | 89.8 |
| hydroxymethyl | CSCC#CCCO | CSCC#C[CH]CO + [H] | 90.0 |
| H | CC#CCSC | [CH2]C#CCSC + [H] | 90.7 |

| substituent | molecule | product | bond dissociation enthalpy (kcal/mol) |
| --- | --- | --- | --- |
| carbamoyl | CC(CN)CCC(N)=O | [CH3] + NC[CH]CCC(N)=O | 87.2 |
| hydroxy | CC(CN)CCO | [CH3] + NC[CH]CCO | 87.5 |
| amino | CC(CN)CCN | [CH3] + NC[CH]CCN | 88.1 |
| mercapto | CC(CN)CCS | [CH3] + NC[CH]CCS | 88.3 |
| tert-butyl | CC(CN)CCC(C)(C)C | [CH3] + CC(C)(C)CC[CH]CN | 88.5 |
| cyano | CC(CN)CCC#N | [CH3] + N#CCC[CH]CN | 88.5 |
| ethyl | CCCCC(C)CN | CCCC[CH]CN + [CH3] | 88.5 |
| trifluoromethyl | CC(CN)CCC(F)(F)F | [CH3] + NC[CH]CCC(F)(F)F | 88.6 |
| nitro | CC(CN)CC[N+](=O)[O-] | [CH3] + NC[CH]CC[N+](=O)[O-] | 88.6 |
| acetyl | CC(=O)CCC(C)CN | CC(=O)CC[CH]CN + [CH3] | 88.7 |
| benzyl | CC(CN)CCCc1ccccc1 | [CH3] + NC[CH]CCCc1ccccc1 | 88.8 |
| carboxy | CC(CN)CCC(=O)O | [CH3] + NC[CH]CCC(=O)O | 89.1 |

| substituent | molecule | product | bond dissociation enthalpy (kcal/mol) |
| --- | --- | --- | --- |
| dimethylphosphino | C=CCCCP(C)C | [CH2]C=C + [CH2]CP(C)C | 73.1 |
| methylsulfonyl | C=CCCCS(C)(=O)=O | [CH2]C=C + [CH2]CS(C)(=O)=O | 74.3 |
| hydroxymethyl | C=CCCCCO | [CH2]C=C + [CH2]CCO | 74.6 |
| dimethylamino | C=CCCCN(C)C | [CH2]C=C + [CH2]CN(C)C | 74.7 |
| chloro | C=CCCCCl | [CH2]C=C + [CH2]CCl | 75.1 |
| carboxy | C=CCCCC(=O)O | [CH2]C=C + [CH2]CC(=O)O | 75.2 |
| methoxycarbonyl | C=CCCCC(=O)OC | [CH2]C=C + [CH2]CC(=O)OC | 75.2 |
| carbamoyl | C=CCCCC(N)=O | [CH2]C=C + [CH2]CC(N)=O | 75.5 |
| methoxy | C=CCCCOC | [CH2]C=C + [CH2]COC | 75.8 |
| trifluoromethyl | C=CCCCC(F)(F)F | [CH2]C=C + [CH2]CC(F)(F)F | 75.8 |
| ethynyl | C#CCCCC=C | C#CC[CH2] + [CH2]C=C | 76.1 |
| nitro | C=CCCC[N+](=O)[O-] | [CH2]C=C + [CH2]C[N+](=O)[O-] | 76.8 |